Bonds broken and formed (calculated, gas phase, 298.15 K, bond dissociation enthalpies in kJ/mol, from a machine-learned potential, ±2 kJ/mol)

CC(=O)Oc1ccc(N)o1 + Cl → Nc1ccc(Cl)o1 + CC(=O)O; broken C-O in CC(=O)Oc1ccc(N)o1 443.3, Cl-H in Cl 431.1; formed C-Cl in Nc1ccc(Cl)o1 425.0, O-H in CC(=O)O 457.3; ΔH 874.4 - 882.3 = -7.9 kJ/mol

CC(=O)Oc1cc(O)on1 + CCl → COc1cc(O)on1 + CC(=O)Cl; broken O-C in CC(=O)Oc1cc(O)on1 322.7, C-Cl in CCl 349.7; formed O-C in COc1cc(O)on1 293.6, C-Cl in CC(=O)Cl 352.4; ΔH 672.4 - 646.0 = 26.4 kJ/mol